Electron affinities of radicals (calculated, gas phase, 298.15 K, from a machine-learned potential, ±2 kJ/mol)

radical: anion | electron affinity (kJ/mol)
[CH2]C(=O)Oc1cccc(NC(=O)CCl)c1: [CH2-]C(=O)Oc1cccc(NC(=O)CCl)c1 | 230
CC(=O)Oc1cccc([N]C(=O)CCl)c1: CC(=O)Oc1cccc([N-]C(=O)CCl)c1 | 308
CC(=O)Oc1cccc(NC(=O)[CH]Cl)c1: CC(=O)Oc1cccc(NC(=O)[CH-]Cl)c1 | 213
[CH2]C(=O)Nc1cccc(S(C)=O)c1: [CH2-]C(=O)Nc1cccc(S(C)=O)c1 | 216
CC(=O)[N]c1cccc(S(C)=O)c1: CC(=O)[N-]c1cccc(S(C)=O)c1 | 296
[CH2]S(=O)c1cccc(NC(C)=O)c1: [CH2-]S(=O)c1cccc(NC(C)=O)c1 | 205
Clc1cccc([N]CC2CC2)c1: Clc1cccc([N-]CC2CC2)c1 | 199
[CH2]C(=O)C(C)=NC: [CH2-]C(=O)C(C)=NC | 196
CC(C)(C)CC([O])CO: CC(C)(C)CC([O-])CO | 256
CC(C)(C)CC(O)C[O]: CC(C)(C)CC(O)C[O-] | 240